Bond dissociation enthalpy by substituent (computed, gas phase, 298.15 K, ±0.6 kcal/mol):

| substituent | molecule | product | bond dissociation enthalpy (kcal/mol) |
| --- | --- | --- | --- |
| cyclopropyl | O=Cc1cccc(C(=O)NCC2CC2)c1 | O=Cc1c[c]cc(C(=O)NCC2CC2)c1 + [H] | 112.9 |
| phenyl | O=Cc1cccc(C(=O)NCc2ccccc2)c1 | O=Cc1c[c]cc(C(=O)NCc2ccccc2)c1 + [H] | 113.0 |
| dimethylamino | CN(C)CNC(=O)c1cccc(C=O)c1 | CN(C)CNC(=O)c1c[c]cc(C=O)c1 + [H] | 113.1 |
| acetyl | CC(=O)CNC(=O)c1cccc(C=O)c1 | CC(=O)CNC(=O)c1c[c]cc(C=O)c1 + [H] | 113.1 |
| methoxycarbonyl | COC(=O)CNC(=O)c1cccc(C=O)c1 | COC(=O)CNC(=O)c1c[c]cc(C=O)c1 + [H] | 113.1 |
| formyl | O=CCNC(=O)c1cccc(C=O)c1 | O=CCNC(=O)c1c[c]cc(C=O)c1 + [H] | 113.1 |
| acetamido | CC(=O)NCNC(=O)c1cccc(C=O)c1 | CC(=O)NCNC(=O)c1c[c]cc(C=O)c1 + [H] | 113.1 |
| carboxy | O=Cc1cccc(C(=O)NCC(=O)O)c1 | O=Cc1c[c]cc(C(=O)NCC(=O)O)c1 + [H] | 113.1 |
| isopropyl | CC(C)CNC(=O)c1cccc(C=O)c1 | CC(C)CNC(=O)c1c[c]cc(C=O)c1 + [H] | 113.2 |
| tert-butyl | CC(C)(C)CNC(=O)c1cccc(C=O)c1 | CC(C)(C)CNC(=O)c1c[c]cc(C=O)c1 + [H] | 113.2 |
| ethyl | CCCNC(=O)c1cccc(C=O)c1 | CCCNC(=O)c1c[c]cc(C=O)c1 + [H] | 113.2 |
| amino | NCNC(=O)c1cccc(C=O)c1 | NCNC(=O)c1c[c]cc(C=O)c1 + [H] | 113.2 |
| methyl | CCNC(=O)c1cccc(C=O)c1 | CCNC(=O)c1c[c]cc(C=O)c1 + [H] | 113.2 |
| vinyl | C=CCNC(=O)c1cccc(C=O)c1 | C=CCNC(=O)c1c[c]cc(C=O)c1 + [H] | 113.2 |
| H | CNC(=O)c1cccc(C=O)c1 | CNC(=O)c1c[c]cc(C=O)c1 + [H] | 113.2 |
| acetoxy | CC(=O)OCNC(=O)c1cccc(C=O)c1 | CC(=O)OCNC(=O)c1c[c]cc(C=O)c1 + [H] | 113.2 |
| methylthio | CSCNC(=O)c1cccc(C=O)c1 | CSCNC(=O)c1c[c]cc(C=O)c1 + [H] | 113.3 |
| ethynyl | C#CCNC(=O)c1cccc(C=O)c1 | C#CCNC(=O)c1c[c]cc(C=O)c1 + [H] | 113.3 |
| methoxy | COCNC(=O)c1cccc(C=O)c1 | COCNC(=O)c1c[c]cc(C=O)c1 + [H] | 113.3 |
| mercapto | O=Cc1cccc(C(=O)NCS)c1 | O=Cc1c[c]cc(C(=O)NCS)c1 + [H] | 113.3 |
| hydroxy | O=Cc1cccc(C(=O)NCO)c1 | O=Cc1c[c]cc(C(=O)NCO)c1 + [H] | 113.3 |
| carbamoyl | NC(=O)CNC(=O)c1cccc(C=O)c1 | NC(=O)CNC(=O)c1c[c]cc(C=O)c1 + [H] | 113.4 |
| hydroxymethyl | O=Cc1cccc(C(=O)NCCO)c1 | O=Cc1c[c]cc(C(=O)NCCO)c1 + [H] | 113.4 |
| fluoro | O=Cc1cccc(C(=O)NCF)c1 | O=Cc1c[c]cc(C(=O)NCF)c1 + [H] | 113.4 |
| chloro | O=Cc1cccc(C(=O)NCCl)c1 | O=Cc1c[c]cc(C(=O)NCCl)c1 + [H] | 113.4 |
| bromo | O=Cc1cccc(C(=O)NCBr)c1 | O=Cc1c[c]cc(C(=O)NCBr)c1 + [H] | 113.4 |
| trifluoromethyl | O=Cc1cccc(C(=O)NCC(F)(F)F)c1 | O=Cc1c[c]cc(C(=O)NCC(F)(F)F)c1 + [H] | 113.4 |
| methylsulfonyl | CS(=O)(=O)CNC(=O)c1cccc(C=O)c1 | CS(=O)(=O)CNC(=O)c1c[c]cc(C=O)c1 + [H] | 113.5 |
| cyano | N#CCNC(=O)c1cccc(C=O)c1 | N#CCNC(=O)c1c[c]cc(C=O)c1 + [H] | 113.5 |
| nitro | O=Cc1cccc(C(=O)NC[N+](=O)[O-])c1 | O=Cc1c[c]cc(C(=O)NC[N+](=O)[O-])c1 + [H] | 113.5 |
| aminomethyl | NCCNC(=O)c1cccc(C=O)c1 | NCCNC(=O)c1c[c]cc(C=O)c1 + [H] | 114.3 |

| substituent | molecule | product | bond dissociation enthalpy (kcal/mol) |
| --- | --- | --- | --- |
| vinyl | C=CCOc1cccc([N+](=O)[O-])c1 | [CH2]C=C + [O]c1cccc([N+](=O)[O-])c1 | 54.8 |
| ethynyl | C#CCOc1cccc([N+](=O)[O-])c1 | C#C[CH2] + [O]c1cccc([N+](=O)[O-])c1 | 55.7 |
| cyano | N#CCOc1cccc([N+](=O)[O-])c1 | [CH2]C#N + [O]c1cccc([N+](=O)[O-])c1 | 56.6 |
| phenyl | O=[N+]([O-])c1cccc(OCc2ccccc2)c1 | [O]c1cccc([N+](=O)[O-])c1 + [CH2]c1ccccc1 | 57.8 |
| formyl | O=CCOc1cccc([N+](=O)[O-])c1 | [CH2]C=O + [O]c1cccc([N+](=O)[O-])c1 | 59.8 |
| acetyl | CC(=O)COc1cccc([N+](=O)[O-])c1 | [CH2]C(C)=O + [O]c1cccc([N+](=O)[O-])c1 | 62.0 |
| methylthio | CSCOc1cccc([N+](=O)[O-])c1 | [CH2]SC + [O]c1cccc([N+](=O)[O-])c1 | 62.4 |
| carboxy | O=C(O)COc1cccc([N+](=O)[O-])c1 | [CH2]C(=O)O + [O]c1cccc([N+](=O)[O-])c1 | 62.4 |
| methoxycarbonyl | COC(=O)COc1cccc([N+](=O)[O-])c1 | [CH2]C(=O)OC + [O]c1cccc([N+](=O)[O-])c1 | 63.0 |
| mercapto | O=[N+]([O-])c1cccc(OCS)c1 | [O]c1cccc([N+](=O)[O-])c1 + [CH2]S | 63.0 |
| carbamoyl | NC(=O)COc1cccc([N+](=O)[O-])c1 | [CH2]C(N)=O + [O]c1cccc([N+](=O)[O-])c1 | 65.9 |
| dimethylamino | CN(C)COc1cccc([N+](=O)[O-])c1 | [CH2]N(C)C + [O]c1cccc([N+](=O)[O-])c1 | 66.4 |
| acetamido | CC(=O)NCOc1cccc([N+](=O)[O-])c1 | [CH2]NC(C)=O + [O]c1cccc([N+](=O)[O-])c1 | 66.5 |
| nitro | O=[N+]([O-])COc1cccc([N+](=O)[O-])c1 | [CH2][N+](=O)[O-] + [O]c1cccc([N+](=O)[O-])c1 | 67.2 |
| trifluoromethyl | O=[N+]([O-])c1cccc(OCC(F)(F)F)c1 | [O]c1cccc([N+](=O)[O-])c1 + [CH2]C(F)(F)F | 67.9 |
| chloro | O=[N+]([O-])c1cccc(OCCl)c1 | [O]c1cccc([N+](=O)[O-])c1 + [CH2]Cl | 67.9 |
| methylsulfonyl | CS(=O)(=O)COc1cccc([N+](=O)[O-])c1 | [CH2]S(C)(=O)=O + [O]c1cccc([N+](=O)[O-])c1 | 67.9 |
| cyclopropyl | O=[N+]([O-])c1cccc(OCC2CC2)c1 | [O]c1cccc([N+](=O)[O-])c1 + [CH2]C1CC1 | 68.1 |
| amino | NCOc1cccc([N+](=O)[O-])c1 | [CH2]N + [O]c1cccc([N+](=O)[O-])c1 | 68.4 |
| H | COc1cccc([N+](=O)[O-])c1 | [CH3] + [O]c1cccc([N+](=O)[O-])c1 | 68.4 |
| bromo | O=[N+]([O-])c1cccc(OCBr)c1 | [O]c1cccc([N+](=O)[O-])c1 + [CH2]Br | 68.6 |
| methyl | CCOc1cccc([N+](=O)[O-])c1 | [CH2]C + [O]c1cccc([N+](=O)[O-])c1 | 70.8 |
| ethyl | CCCOc1cccc([N+](=O)[O-])c1 | [CH2]CC + [O]c1cccc([N+](=O)[O-])c1 | 71.1 |
| benzyl | O=[N+]([O-])c1cccc(OCCc2ccccc2)c1 | [O]c1cccc([N+](=O)[O-])c1 + [CH2]Cc1ccccc1 | 71.5 |
| hydroxymethyl | O=[N+]([O-])c1cccc(OCCO)c1 | [O]c1cccc([N+](=O)[O-])c1 + [CH2]CO | 71.5 |
| isopropyl | CC(C)COc1cccc([N+](=O)[O-])c1 | [CH2]C(C)C + [O]c1cccc([N+](=O)[O-])c1 | 71.6 |
| aminomethyl | NCCOc1cccc([N+](=O)[O-])c1 | [CH2]CN + [O]c1cccc([N+](=O)[O-])c1 | 71.7 |
| acetoxy | CC(=O)OCOc1cccc([N+](=O)[O-])c1 | [CH2]OC(C)=O + [O]c1cccc([N+](=O)[O-])c1 | 72.0 |
| tert-butyl | CC(C)(C)COc1cccc([N+](=O)[O-])c1 | [CH2]C(C)(C)C + [O]c1cccc([N+](=O)[O-])c1 | 72.2 |
| methoxy | COCOc1cccc([N+](=O)[O-])c1 | [CH2]OC + [O]c1cccc([N+](=O)[O-])c1 | 72.4 |
| hydroxy | O=[N+]([O-])c1cccc(OCO)c1 | [O]c1cccc([N+](=O)[O-])c1 + [CH2]O | 72.6 |
| fluoro | O=[N+]([O-])c1cccc(OCF)c1 | [O]c1cccc([N+](=O)[O-])c1 + [CH2]F | 75.9 |